Conformers of N#C[C@@](O)([SiH3])COc1ccccc1 (calculated, isolated molecules, atoms numbered as in the SMILES, hydrogens last, ±0.1 kcal/mol):

conformer	shape	ΔE (kcal/mol)
1	C2-C3-O4-H14 -71°; C2-C3-C6-O7 65°; C3-C6-O7-C8 178°; C6-O7-C8-C9 -1°	0.00
2	C2-C3-O4-H14 -170°; C2-C3-C6-O7 -178°; C3-C6-O7-C8 -176°; C6-O7-C8-C9 176°	0.74
3	C2-C3-O4-H14 57°; C2-C3-C6-O7 -73°; C3-C6-O7-C8 -178°; C6-O7-C8-C9 -180°	1.54
4	C2-C3-O4-H14 -72°; C2-C3-C6-O7 67°; C3-C6-O7-C8 -178°; C6-O7-C8-C9 -90°	1.80